## Reaction energies (computed, isolated molecules, 298.15 K, ±0.7 kcal/mol)

| reaction | type | ΔH (kcal/mol) | ΔG (kcal/mol) | log10 K |
| --- | --- | --- | --- | --- |
| C=CC=C(COC)C(=O)OC(F)(F)F + hydrogen chloride (Cl) ⇌ COCC(=CCCCl)C(=O)OC(F)(F)F | addition of hydrogen chloride to the C=C bond | -9.9 | 0.8 | -0.6 |
| C=CC=C(COC)C(=O)OC(F)(F)F + chlorine (ClCl) ⇌ C=CC=C(COCCl)C(=O)OC(F)(F)F + hydrogen chloride (Cl) | chlorination of a saturated carbon | -32.5 | -31.6 | 23.2 |
| C=CC=C(COC)C(=O)OC(F)(F)F + methane (C) ⇌ C=CC=CC(=O)OC(F)(F)F + CCOC | exchange of groups with methane | 2.5 | -0.2 | 0.1 |
| C=CC=C(COC)C(=O)OC(F)(F)F + hydrogen ([H][H]) ⇌ CCC=C(COC)C(=O)OC(F)(F)F | hydrogenation of the C=C bond | -26.6 | -18.4 | 13.5 |
| C=CC=C(COC)C(=O)OC(F)(F)F + hydrogen ([H][H]) ⇌ C=CCC(COC)C(=O)OC(F)(F)F | hydrogenation of the C=C bond | -24.5 | -16.3 | 11.9 |
| C=CC=C(COC)C(=O)OC(F)(F)F + hydrogen bromide (Br) ⇌ COCC(=CC(C)Br)C(=O)OC(F)(F)F | addition of hydrogen bromide to the C=C bond | -13.5 | -2.9 | 2.1 |
| C=CC=C(COC)C(=O)OC(F)(F)F + hydrogen chloride (Cl) ⇌ C=CCC(Cl)(COC)C(=O)OC(F)(F)F | addition of hydrogen chloride to the C=C bond | -6.5 | 4.2 | -3.1 |
| C=CC=C(COC)C(=O)OC(F)(F)F + bromine (BrBr) ⇌ C=CC(Br)C(Br)(COC)C(=O)OC(F)(F)F | addition of bromine to the C=C bond | -16.7 | -4.7 | 3.5 |
| C=CC=C(Cc1ccccc1)C(=O)C#N + bromine (BrBr) ⇌ C=CC(Br)C(Br)(Cc1ccccc1)C(=O)C#N | addition of bromine to the C=C bond | -15.0 | -3.0 | 2.2 |
| C=CC=C(Cc1ccccc1)C(=O)C#N + hydrogen bromide (Br) ⇌ N#CC(=O)C(=CCCBr)Cc1ccccc1 | addition of hydrogen bromide to the C=C bond | -13.2 | -2.3 | 1.7 |
| C=CC=C(Cc1ccccc1)C(=O)C#N + chlorine (ClCl) ⇌ C=CC=C(C(=O)C#N)C(Cl)c1ccccc1 + hydrogen chloride (Cl) | chlorination of a saturated carbon | -25.8 | -25.1 | 18.4 |
| C=CC=C(Cc1ccccc1)C(=O)C#N + ethylene (C=C) ⇌ N#CC(=O)C1(Cc2ccccc2)C=CCCC1 | Diels-Alder reaction with ethylene | -36.7 | -22.5 | 16.5 |
| C=CC=C(Cc1ccccc1)C(=O)C#N + nitric acid (O[N+](=O)[O-]) ⇌ C=CC=C(Cc1ccc([N+](=O)[O-])cc1)C(=O)C#N + water (O) | nitration of the aromatic ring with nitric acid | -27.9 | -26.4 | 19.4 |
| C=CC=C(Cc1ccccc1)C(=O)C#N + methane (C) ⇌ C=CC=CC(=O)C#N + ethylbenzene (CCc1ccccc1) | exchange of groups with methane | 5.9 | 2.6 | -1.9 |
| C=CC=C(Cc1ccccc1)C(=O)C#N + chlorine (ClCl) ⇌ C=CC=C(Cc1cccc(Cl)c1)C(=O)C#N + hydrogen chloride (Cl) | chlorination of the aromatic ring | -29.5 | -28.6 | 21.0 |
| C=CC=C(Cc1ccccc1)C(=O)C#N + methanol (CO) ⇌ C=CC=C(Cc1ccccc1)C(O)(C#N)OC | addition of methanol to the carbonyl group | -6.5 | 6.6 | -4.8 |
| C=CC=C(Cc1ccccc1)C(=O)[SiH3] + hydrogen chloride (Cl) ⇌ C=CCC(Cl)(Cc1ccccc1)C(=O)[SiH3] | addition of hydrogen chloride to the C=C bond | -9.0 | 2.5 | -1.8 |
| C=CC=C(Cc1ccccc1)C(=O)[SiH3] + hydrogen ([H][H]) ⇌ C=CC=C(Cc1ccccc1)C(O)[SiH3] | hydrogenation of the C=O bond | -15.8 | -6.9 | 5.0 |
| C=CC=C(Cc1ccccc1)C(=O)[SiH3] + bromine (BrBr) ⇌ O=C([SiH3])C(=CC(Br)CBr)Cc1ccccc1 | addition of bromine to the C=C bond | -21.8 | -9.3 | 6.8 |
| C=CC=C(Cc1ccccc1)C(=O)[SiH3] + water (O) ⇌ C=CC(O)C(Cc1ccccc1)C(=O)[SiH3] | addition of water to the C=C bond | -2.9 | 8.4 | -6.2 |
| C=CC=C(Cc1ccccc1)C(=O)[SiH3] + chlorine (ClCl) ⇌ C=CC=C(Cc1ccc(Cl)cc1)C(=O)[SiH3] + hydrogen chloride (Cl) | chlorination of the aromatic ring | -29.5 | -28.8 | 21.1 |
| C=CC=C(Cc1ccccc1)C(=O)[SiH3] + hydrogen chloride (Cl) ⇌ CC(Cl)C=C(Cc1ccccc1)C(=O)[SiH3] | addition of hydrogen chloride to the C=C bond | -10.1 | 1.2 | -0.9 |
| C=CC=C(Cc1ccccc1)C(=O)[SiH3] + nitric acid (O[N+](=O)[O-]) ⇌ C=CC=C(Cc1cccc([N+](=O)[O-])c1)C(=O)[SiH3] + water (O) | nitration of the aromatic ring with nitric acid | -31.1 | -29.3 | 21.5 |
| C=CC=C(Cc1ccccc1)C(=O)[SiH3] + 1,3-butadiene (C=CC=C) ⇌ C=CC1CC=CCC1(Cc1ccccc1)C(=O)[SiH3] | Diels-Alder reaction with 1,3-butadiene | -33.0 | -17.2 | 12.6 |
| C=CC=C(Cl)C(=O)C#N + methane (C) ⇌ C=C(Cl)C(=O)C#N + propene (C=CC) | exchange of groups with methane | 10.5 | 8.4 | -6.2 |
| C=CC=C(Cl)C(=O)C#N + 1,3-butadiene (C=CC=C) ⇌ C=CC1CC=CCC1(Cl)C(=O)C#N | Diels-Alder reaction with 1,3-butadiene | -35.1 | -20.0 | 14.6 |
| C=CC=C(Cl)C(=O)C#N + water (O) ⇌ C=CC=C(Cl)C(O)(O)C#N | hydration of the carbonyl group | -2.7 | 8.9 | -6.5 |
| C=CC=C(Cl)C(=O)C#N + hydrogen bromide (Br) ⇌ CC(Br)C=C(Cl)C(=O)C#N | addition of hydrogen bromide to the C=C bond | -13.2 | -2.6 | 1.9 |
| C=CC=C(Cl)C(=O)C#N + methylamine (CN) ⇌ C=CC=C(Cl)C(C#N)=NC + water (O) | imine formation with methylamine | -7.9 | -6.5 | 4.8 |
| C=CC=C(Cl)C(=O)C#N + hydrogen ([H][H]) ⇌ C=CCC(Cl)C(=O)C#N | hydrogenation of the C=C bond | -21.4 | -13.1 | 9.6 |
| C=CC=C(Cl)C(=O)C#N + hydrogen cyanide (C#N) ⇌ C=CC=C(Cl)C(O)(C#N)C#N | addition of hydrogen cyanide to the carbonyl group | -3.2 | 8.1 | -5.9 |
| C=CC=C(Cl)C(=O)C#N + hydrogen bromide (Br) ⇌ C=CC(Br)C(Cl)C(=O)C#N | addition of hydrogen bromide to the C=C bond | -6.0 | 4.5 | -3.3 |
| C=CC=C(Cl)C(=O)CCl + 1,3-butadiene (C=CC=C) ⇌ O=C(CCl)C(Cl)=CC1CC=CCC1 | Diels-Alder reaction with 1,3-butadiene | -35.9 | -21.4 | 15.7 |
| C=CC=C(Cl)C(=O)CCl + water (O) ⇌ C=CC=C(Cl)C(O)(O)CCl | hydration of the carbonyl group | -6.6 | 5.2 | -3.8 |
| C=CC=C(Cl)C(=O)CCl + hydrogen chloride (Cl) ⇌ O=C(CCl)C(Cl)=CCCCl | addition of hydrogen chloride to the C=C bond | -9.7 | 0.8 | -0.6 |
| C=CC=C(Cl)C(=O)CCl + chlorine (ClCl) ⇌ C=CC=C(Cl)C(=O)C(Cl)Cl + hydrogen chloride (Cl) | chlorination of a saturated carbon | -23.4 | -22.6 | 16.6 |
| C=CC=C(Cl)C(=O)CCl + methylamine (CN) ⇌ C=CC=C(Cl)C(CCl)=NC + water (O) | imine formation with methylamine | -2.0 | -0.8 | 0.5 |
| C=CC=C(Cl)C(=O)CCl + bromine (BrBr) ⇌ O=C(CCl)C(Cl)=CC(Br)CBr | addition of bromine to the C=C bond | -23.1 | -11.5 | 8.4 |
| C=CC=C(Cl)C(=O)CCl + hydrogen ([H][H]) ⇌ C=CC=C(Cl)C(O)CCl | hydrogenation of the C=O bond | -18.6 | -9.7 | 7.1 |
| C=CC=C(Cl)C(=O)CCl + hydrogen ([H][H]) ⇌ CCC=C(Cl)C(=O)CCl | hydrogenation of the C=C bond | -26.4 | -18.2 | 13.3 |
| C=CC=C(Cl)C=O + hydrogen cyanide (C#N) ⇌ C=CC=C(Cl)C(O)C#N | addition of hydrogen cyanide to the carbonyl group | -9.4 | 1.5 | -1.1 |
| C=CC=C(Cl)C=O + hydroxylamine (NO) ⇌ C=CC=C(Cl)C=NO + water (O) | oxime formation | -13.0 | -11.5 | 8.4 |
| C=CC=C(Cl)C=O + methane (C) ⇌ ethylene (C=C) + CC=C(Cl)C=O | exchange of groups with methane | 8.2 | 6.8 | -5.0 |
| C=CC=C(Cl)C=O + ethylene (C=C) ⇌ O=CC1(Cl)C=CCCC1 | Diels-Alder reaction with ethylene | -38.7 | -24.7 | 18.1 |
| C=CC=C(Cl)C=O + water (O) ⇌ CC(O)C=C(Cl)C=O | addition of water to the C=C bond | -7.0 | 3.8 | -2.8 |
| C=CC=C(Cl)C=O + hydrogen chloride (Cl) ⇌ O=CC(Cl)=CCCCl | addition of hydrogen chloride to the C=C bond | -10.3 | 0.1 | -0.0 |
| C=CC=C(Cl)C=O + methanol (CO) ⇌ C=CC=C(Cl)C(O)OC | addition of methanol to the carbonyl group | -8.9 | 3.5 | -2.6 |
| C=CC=C(Cl)C=O + hydrogen ([H][H]) ⇌ C=CCC(Cl)C=O | hydrogenation of the C=C bond | -21.3 | -13.3 | 9.8 |